# Isomers, computed (isolated molecules, 298.15 K)

## C7H10F3NO (±0.01 eV)

isomer	relative enthalpy (eV)
NC[C@H]1CC[C@H](C(F)(F)F)C1=O	0.000
NC[C@H]1CC[C@@H](C(F)(F)F)C1=O	0.047

## C7H12O5S (±0.01 eV)

isomer	relative enthalpy (eV)
COC(=O)[C@H]1CO[C@H](S(C)(=O)=O)C1	0.000
COC(=O)[C@H]1CO[C@@H](S(C)(=O)=O)C1	0.053

## C10H11ClO2S (±0.03 eV)

isomer	relative enthalpy (eV)
CS[C@H](Cc1ccc(Cl)cc1)C(=O)O	0.000
COC(=O)CSCc1ccc(Cl)cc1	0.432
CS(=O)(=O)C/C=C/c1cccc(Cl)c1	1.243
S=C(CCCl)OCOc1ccccc1	1.370
COCOC(=S)Cc1ccc(Cl)cc1	1.431
C=CS(=O)(=O)CCc1ccc(Cl)cc1	1.544
S=C(COc1ccccc1)OCCCl	1.552
C[S@](=O)[C@@H](C=O)Cc1ccc(Cl)cc1	1.631

## C8H14O (±0.008 eV)

isomer	relative enthalpy (eV)
C/C=C/C(=O)CC(C)C	0.000
C/C=C\C(=O)CC(C)C	0.090

## C8H9FN2O (±0.01 eV)

isomer	relative enthalpy (eV)
N/C(Cc1ccc(F)cc1)=N\O	0.000
N/C(Cc1ccc(F)cc1)=N/O	0.195

## C14H15N3O2 (±0.013 eV)

isomer	relative enthalpy (eV)
CC(C)OC(=O)c1[nH]cnc1/N=C/c1ccccc1	0.000
CC(C)OC(=O)c1[nH]cnc1/N=C\c1ccccc1	0.234